Bond lengths and angles (computed, isolated molecules, atoms numbered as in the SMILES, hydrogens last)

O=[N+]([O-])c1ccc(CBCc2ccccc2)cc1:

bond	length (Å)
O1=N2	1.223
N2-O3	1.223
N2-C4	1.466
C4:C5	1.386
C5:C6	1.387
C6:C7	1.398
C7-C8	1.512
C8-B9	1.572
B9-C10	1.569
C10-C11	1.501
C11:C12	1.395
C12:C13	1.390
C13:C14	1.391
C14:C15	1.391
C15:C16	1.391
C7:C17	1.399
C17:C18	1.387
C18:C4	1.386
C16:C11	1.396
C5-H19	1.078
C6-H20	1.082
C8-H21	1.088
C8-H22	1.089
B9-H23	1.195
C10-H24	1.091
C10-H25	1.102
C12-H26	1.083
C13-H27	1.081
C14-H28	1.081
C15-H29	1.081
C16-H30	1.083
C17-H31	1.082
C18-H32	1.078

angle	value (degrees)
O1-N2-O3	124.7
O1-N2-C4	117.7
O3-N2-C4	117.7
N2-C4-C5	118.9
N2-C4-C18	118.9
C5-C4-C18	122.2
C4-C5-C6	118.7
C5-C6-C7	120.9
C6-C7-C8	120.8
C6-C7-C17	118.8
C8-C7-C17	120.3
C7-C8-B9	101.6
C8-B9-C10	124.1
B9-C10-C11	117.4

C#C/C=C\[C@H](O)C(=O)O:

bond	length (Å)
C1#C2	1.208
C2-C3	1.425
C3=C4	1.339
C4-C5	1.501
C5-O6	1.404
C5-C7	1.518
C7=O8	1.205
C7-O9	1.335
C1-H10	1.062
C3-H11	1.082
C4-H12	1.082
C5-H13	1.093
O6-H14	0.966
O9-H15	0.966

angle	value (degrees)
C1-C2-C3	179.0
C2-C3-C4	123.9
C3-C4-C5	124.5
C4-C5-O6	110.4
C4-C5-C7	110.5
O6-C5-C7	109.0
C5-C7-O8	123.0
C5-C7-O9	112.9
O8-C7-O9	124.1